**Conformers, calculated (gas phase, atoms numbered as in the SMILES, hydrogens last, ±0.004 eV)**

**O=C(O)COB(O)O**

conformer: shape | relative energy (eV)
1: O1-C2-O3-H9 -1°; O1-C2-C4-O5 -5°; C2-C4-O5-B6 73°; C4-O5-B6-O7 12°; O5-B6-O7-H12 -179° | 0.000
2: O1-C2-O3-H9 -2°; O1-C2-C4-O5 -36°; C2-C4-O5-B6 74°; C4-O5-B6-O7 -24°; O5-B6-O7-H12 -23°; hydrogen bond O7-H···O1 1.90 Å | 0.129
3: O1-C2-O3-H9 -2°; O1-C2-C4-O5 -35°; C2-C4-O5-B6 75°; C4-O5-B6-O7 -21°; O5-B6-O7-H12 -25°; hydrogen bond O7-H···O1 1.93 Å | 0.154

**COCCc1cccc(NC(C)=O)c1**

1: C1-O2-C3-C4 180°; O2-C3-C4-C5 -179°; C3-C4-C5-C6 96°; C8-C9-N10-C11 -176°; C9-N10-C11-C12 178° | 0.000
2: C1-O2-C3-C4 -178°; O2-C3-C4-C5 69°; C3-C4-C5-C6 102°; C8-C9-N10-C11 4°; C9-N10-C11-C12 177° | 0.001
3: C1-O2-C3-C4 -180°; O2-C3-C4-C5 179°; C3-C4-C5-C6 -86°; C8-C9-N10-C11 4°; C9-N10-C11-C12 176° | 0.008
4: C1-O2-C3-C4 -178°; O2-C3-C4-C5 67°; C3-C4-C5-C6 -82°; C8-C9-N10-C11 -2°; C9-N10-C11-C12 -176° | 0.027

**NCc1ccc2ccc(F)cc2n1**

1: H14-N1-C2-C3 56°; N1-C2-C3-C4 180° | 0.000
2: H14-N1-C2-C3 -171°; N1-C2-C3-C4 39° | 0.013
3: H14-N1-C2-C3 -70°; N1-C2-C3-C4 60° | 0.120

**c1cc2nc(C[C@@H]3CCC[C@@H]4SCCC[C@@H]34)cnc2o1**

1: N4-C5-C6-C7 84°; C5-C6-C7-C8 66°; C6 on C7 equatorial; S12 on C11 equatorial; C15 on C16 equatorial; C10 on C11 equatorial; C7 on C16 equatorial | 0.000
2: N4-C5-C6-C7 -63°; C5-C6-C7-C8 -60°; C6 on C7 equatorial; S12 on C11 equatorial; C15 on C16 equatorial; C10 on C11 equatorial; C7 on C16 equatorial | 0.010
3: N4-C5-C6-C7 104°; C5-C6-C7-C8 -58°; C6 on C7 equatorial; S12 on C11 equatorial; C15 on C16 equatorial; C10 on C11 equatorial; C7 on C16 equatorial | 0.037
4: N4-C5-C6-C7 -63°; C5-C6-C7-C8 80°; C6 on C7 equatorial; S12 on C11 equatorial; C15 on C16 equatorial; C10 on C11 equatorial; C7 on C16 equatorial | 0.048
5: N4-C5-C6-C7 85°; C5-C6-C7-C8 65° | 0.189

**c1cc2nc(C[C@@H]3CCC[C@@H]4SCCC[C@H]34)cnc2o1**

1: N4-C5-C6-C7 57°; C5-C6-C7-C8 -178°; C6 on C7 equatorial; S12 on C11 equatorial; C15 on C16 axial; C10 on C11 axial; C7 on C16 equatorial | 0.000
2: N4-C5-C6-C7 -101°; C5-C6-C7-C8 -179°; C6 on C7 equatorial; S12 on C11 equatorial; C15 on C16 axial; C10 on C11 axial; C7 on C16 equatorial | 0.004
3: N4-C5-C6-C7 -66°; C5-C6-C7-C8 -67°; C6 on C7 equatorial; S12 on C11 equatorial; C15 on C16 axial; C10 on C11 axial; C7 on C16 equatorial | 0.016
4: N4-C5-C6-C7 99°; C5-C6-C7-C8 -68°; C6 on C7 equatorial; S12 on C11 equatorial; C15 on C16 axial; C10 on C11 axial; C7 on C16 equatorial | 0.039
5: N4-C5-C6-C7 107°; C5-C6-C7-C8 52°; C6 on C7 equatorial; S12 on C11 equatorial; C15 on C16 axial; C10 on C11 axial; C7 on C16 equatorial | 0.154

**c1cc2nc(C[C@@H]3CCC[C@H]4SCCC[C@@H]34)cnc2o1**

1: N4-C5-C6-C7 84°; C5-C6-C7-C8 62°; C6 on C7 equatorial; S12 on C11 axial; C15 on C16 equatorial; C10 on C11 equatorial; C7 on C16 axial | 0.000
2: N4-C5-C6-C7 50°; C5-C6-C7-C8 -152°; C6 on C7 equatorial; S12 on C11 axial; C15 on C16 equatorial; C10 on C11 equatorial; C7 on C16 axial | 0.021
3: N4-C5-C6-C7 106°; C5-C6-C7-C8 -55°; C6 on C7 equatorial; S12 on C11 axial; C15 on C16 equatorial; C10 on C11 equatorial; C7 on C16 axial | 0.022
4: N4-C5-C6-C7 65°; C5-C6-C7-C8 -169°; C6 on C7 axial; S12 on C11 equatorial; C15 on C16 axial; C10 on C11 axial; C7 on C16 equatorial | 0.036
5: N4-C5-C6-C7 -98°; C5-C6-C7-C8 -179°; C6 on C7 axial; S12 on C11 equatorial; C15 on C16 axial; C10 on C11 axial; C7 on C16 equatorial | 0.041